Reaction enthalpies from bond strengths (calculated, isolated molecules, 298.15 K, bond dissociation enthalpies in kJ/mol, from a machine-learned potential, ±2 kJ/mol)

COC(=O)CC(C)CC(=O)OC + N → COC(N)=O + COC(=O)CC(C)C
Broken: C-C in COC(=O)CC(C)CC(=O)OC 394, N-H in N 449
Formed: C-N in COC(N)=O 436, C-H in COC(=O)CC(C)C 426
ΔH = 843 - 862 = -19 kJ/mol

CCCNCCl + OO → OCNCCl + CCO
Broken: C-C in CCCNCCl 349, O-O in OO 210
Formed: C-O in OCNCCl 392, C-O in CCO 393
ΔH = 559 - 785 = -226 kJ/mol